Bond dissociation enthalpies (computed, isolated molecules, 298.15 K, machine-learned potential, ±0.5 kcal/mol)

CC(=O)Oc1cocc1C:

| bond | radicals formed | bond dissociation enthalpy (kcal/mol) |
| --- | --- | --- |
| C-H | CC(=O)Oc1[c]occ1C + hydrogen atom, [H] | 120.9 |
| C-H | CC(=O)Oc1co[c]c1C + hydrogen atom, [H] | 119.8 |
| C-C | CC(=O)Oc1[c]coc1 + methyl radical, [CH3] | 112.2 |
| C-O | CC([O])=O + Cc1[c]coc1 | 104.8 |
| C-H | [CH2]C(=O)Oc1cocc1C + hydrogen atom, [H] | 98.1 |
| C-C | methyl radical, [CH3] + Cc1cocc1O[C]=O | 95.4 |
| C-H | [CH2]c1cocc1OC(C)=O + hydrogen atom, [H] | 90.8 |
| C-O | acetyl radical, C[C]=O + Cc1cocc1[O] | 71.3 |

CC(=O)Oc1cocc1C#N:

| bond | radicals formed | bond dissociation enthalpy (kcal/mol) |
| --- | --- | --- |
| C-C | CC(=O)Oc1[c]coc1 + [C]#N | 140.8 |
| C-H | CC(=O)Oc1[c]occ1C#N + hydrogen atom, [H] | 121.9 |
| C-H | CC(=O)Oc1co[c]c1C#N + hydrogen atom, [H] | 121.1 |
| C-O | CC([O])=O + N#Cc1[c]coc1 | 105.5 |
| C-H | [CH2]C(=O)Oc1cocc1C#N + hydrogen atom, [H] | 98.2 |
| C-C | methyl radical, [CH3] + N#Cc1cocc1O[C]=O | 97.9 |
| C-O | acetyl radical, C[C]=O + N#Cc1cocc1[O] | 74.6 |

CC(=O)Oc1cocc1C(=O)O:

| bond | radicals formed | bond dissociation enthalpy (kcal/mol) |
| --- | --- | --- |
| C-H | CC(=O)Oc1[c]occ1C(=O)O + hydrogen atom, [H] | 121.8 |
| C-H | CC(=O)Oc1co[c]c1C(=O)O + hydrogen atom, [H] | 120.6 |
| C-C | CC(=O)Oc1[c]coc1 + O=[C]O | 113.9 |
| O-H | CC(=O)Oc1cocc1C([O])=O + hydrogen atom, [H] | 110.4 |
| C-O | CC(=O)Oc1cocc1[C]=O + hydroxyl radical, [OH] | 108.9 |
| C-O | CC([O])=O + O=C(O)c1[c]coc1 | 104.7 |
| C-H | [CH2]C(=O)Oc1cocc1C(=O)O + hydrogen atom, [H] | 98.5 |
| C-C | methyl radical, [CH3] + O=[C]Oc1cocc1C(=O)O | 96.2 |
| C-O | acetyl radical, C[C]=O + [O]c1cocc1C(=O)O | 71.9 |

CC(=O)Oc1cocc1C(C)(C)C:

| bond | radicals formed | bond dissociation enthalpy (kcal/mol) |
| --- | --- | --- |
| C-H | CC(=O)Oc1[c]occ1C(C)(C)C + hydrogen atom, [H] | 120.6 |
| C-H | CC(=O)Oc1co[c]c1C(C)(C)C + hydrogen atom, [H] | 119.4 |
| C-C | CC(=O)Oc1[c]coc1 + tert-butyl radical, C[C](C)C | 108.6 |
| C-O | CC([O])=O + CC(C)(C)c1[c]coc1 | 104.2 |
| C-H | [CH2]C(C)(C)c1cocc1OC(C)=O + hydrogen atom, [H] | 102.7 |
| C-H | [CH2]C(=O)Oc1cocc1C(C)(C)C + hydrogen atom, [H] | 98.1 |
| C-C | methyl radical, [CH3] + CC(C)(C)c1cocc1O[C]=O | 95.3 |
| C-C | C[C](C)c1cocc1OC(C)=O + methyl radical, [CH3] | 78.9 |
| C-O | acetyl radical, C[C]=O + CC(C)(C)c1cocc1[O] | 70.8 |

CC(=O)Oc1cocc1C(C)=O:

| bond | radicals formed | bond dissociation enthalpy (kcal/mol) |
| --- | --- | --- |
| C-H | CC(=O)Oc1[c]occ1C(C)=O + hydrogen atom, [H] | 121.3 |
| C-H | CC(=O)Oc1co[c]c1C(C)=O + hydrogen atom, [H] | 119.1 |
| C-C | CC(=O)Oc1[c]coc1 + acetyl radical, C[C]=O | 105.7 |
| C-O | CC([O])=O + CC(=O)c1[c]coc1 | 104.1 |
| C-H | [CH2]C(=O)Oc1cocc1C(C)=O + hydrogen atom, [H] | 98.3 |
| C-H | [CH2]C(=O)c1cocc1OC(C)=O + hydrogen atom, [H] | 96.4 |
| C-C | methyl radical, [CH3] + CC(=O)c1cocc1O[C]=O | 96.2 |
| C-C | CC(=O)Oc1cocc1[C]=O + methyl radical, [CH3] | 85.1 |
| C-O | acetyl radical, C[C]=O + CC(=O)c1cocc1[O] | 72.1 |

CC(=O)Oc1cocc1C(C)C:

| bond | radicals formed | bond dissociation enthalpy (kcal/mol) |
| --- | --- | --- |
| C-H | CC(=O)Oc1[c]occ1C(C)C + hydrogen atom, [H] | 120.8 |
| C-H | CC(=O)Oc1co[c]c1C(C)C + hydrogen atom, [H] | 119.5 |
| C-C | CC(=O)Oc1[c]coc1 + isopropyl radical, C[CH]C | 110.0 |
| C-O | CC([O])=O + CC(C)c1[c]coc1 | 104.7 |
| C-H | [CH2]C(C)c1cocc1OC(C)=O + hydrogen atom, [H] | 102.6 |
| C-H | [CH2]C(=O)Oc1cocc1C(C)C + hydrogen atom, [H] | 98.4 |
| C-C | methyl radical, [CH3] + CC(C)c1cocc1O[C]=O | 95.7 |
| C-H | C[C](C)c1cocc1OC(C)=O + hydrogen atom, [H] | 88.8 |
| C-C | C[CH]c1cocc1OC(C)=O + methyl radical, [CH3] | 77.8 |
| C-O | acetyl radical, C[C]=O + CC(C)c1cocc1[O] | 71.1 |